**Computed geometry and vibrations (gas phase, Å, at the energy minimum)**

CC(C)[C@@H]1N[C@@H]1c1cccs1, C9H13NS:

24
C9H13NS
C 3.42 0.58 -0.63
H -2.21 -0.72 1.97
C 1.29 -0.66 -0.82
H -3.33 0.28 1.04
C -0.05 -1.14 -1.22
C -2.33 0.25 1.49
H -0.38 -1.92 0.63
H -0.66 2.05 -0.95
C -1.26 0.49 0.44
S 2.00 0.72 -1.56
H 4.16 -0.75 0.91
C -1.29 -0.59 -0.60
H -2.30 1.02 2.27
H -2.41 1.90 -0.73
H 4.23 1.29 -0.76
H -2.18 -0.58 -1.23
H -1.41 2.65 0.52
H -0.28 0.47 0.93
H 1.90 -2.08 0.69
C -1.44 1.86 -0.22
C 3.36 -0.48 0.23
C 2.14 -1.19 0.11
N -0.84 -1.95 -0.28
H -0.12 -1.49 -2.24

Harmonic vibrations (cm^-1): 31, 70, 82, 155, 196, 221, 239, 257, 332, 335, 403, 480, 482, 526, 569, 649, 708, 727, 761, 802, 846, 858, 872, 890, 914, 934, 963, 974, 1039, 1069, 1086, 1098, 1130, 1157, 1178, 1186, 1205, 1249, 1273, 1288, 1328, 1354, 1386, 1403, 1406, 1422, 1455, 1490, 1492, 1498, 1511, 1518, 1583, 3028, 3029, 3033, 3101, 3106, 3113, 3118, 3124, 3147, 3208, 3224, 3255, 3477
Zero-point energy: 5.520 eV
Entropy at 298.15 K (vibrations below 60 cm^-1 counted as 60): 434.4 J/(mol K)
Rotational constants (GHz): 1.671, 0.649, 0.584

C[C@@H]1N[C@@H]1B(O)O, C3H8BNO2:

15
C3H8BNO2
C 0.94 -0.38 -0.18
C -1.17 0.05 1.34
H 1.79 -1.04 -0.18
H 0.79 -0.71 1.97
O -0.13 -1.30 -2.29
O -0.38 1.00 -1.83
N 1.08 0.91 0.56
H -0.64 -1.06 -3.07
H 2.00 0.97 0.99
C 0.31 -0.18 1.16
H -1.69 -0.90 1.44
H -1.35 0.63 2.25
B 0.10 -0.22 -1.50
H -1.59 0.59 0.50
H -0.08 1.64 -1.17

Harmonic vibrations (cm^-1): 86, 149, 185, 225, 359, 374, 428, 518, 574, 671, 744, 763, 788, 875, 947, 987, 1012, 1031, 1073, 1096, 1131, 1162, 1253, 1270, 1306, 1413, 1429, 1461, 1485, 1500, 1510, 3043, 3115, 3126, 3142, 3153, 3533, 3739, 3857
Zero-point energy: 3.379 eV
Entropy at 298.15 K (vibrations below 60 cm^-1 counted as 60): 352.0 J/(mol K)
Rotational constants (GHz): 4.184, 1.849, 1.815